Distorted molecules, calculated positions (Å), displacements from the relaxed shape (Å), forces (eV/Å, ±0.009) and work on the way back, half of force times distance (eV). Atoms in the order of the SMILES, hydrogens last

## C#C[C@@H](Cl)CS

11
positions, displacements, forces, work
C 0.579 1.442 1.722 0.025 0.045 -0.005 -0.013 -0.174 0.344 0.005
C 0.421 0.989 0.616 0.015 0.005 0.011 -0.195 -0.042 -0.408 0.004
C 0.219 0.455 -0.734 0.010 0.012 -0.002 -0.334 -0.507 0.278 0.005
Cl 1.727 0.638 -1.674 0.009 -0.008 0.019 0.182 -0.084 -0.110 0.000
C -0.195 -1.027 -0.730 -0.036 0.008 -0.018 0.941 -0.155 2.667 0.042
S -1.868 -1.362 -0.005 -0.086 -0.037 -0.035 1.243 0.649 0.474 0.074
H 0.708 1.746 2.739 0.016 -0.030 0.031 -0.005 0.045 -0.318 0.006
H -0.527 1.010 -1.281 0.030 0.001 -0.025 -0.208 0.336 0.041 0.003
H -0.318 -1.406 -1.682 -0.086 -0.010 0.053 0.100 -0.478 -2.201 0.060
H 0.641 -1.617 -0.222 0.030 -0.014 -0.025 -1.324 0.639 -0.503 0.018
H -1.508 -0.846 1.197 -0.051 0.051 -0.058 -0.387 -0.228 -0.265 -0.012

Sum of the work: 0.205 eV. Energy above the relaxed shape: 0.206 eV

## O=C(O)C/C(O)=C\C(=O)CC1CC1

25
positions, displacements, forces, work
O 2.229 -4.015 -1.550 0.000 0.000 0.000 0.009 -0.048 0.017 0.000
C 1.946 -2.943 -2.038 0.000 0.000 0.000 -0.004 0.063 -0.035 0.000
O 2.399 -2.575 -3.240 0.000 0.000 0.000 -0.013 -0.005 0.028 0.000
C 1.079 -1.878 -1.436 0.000 0.000 0.000 0.007 -0.013 -0.015 0.000
C 0.549 -2.137 -0.047 0.000 0.000 0.000 -0.006 -0.006 0.031 0.000
O 0.784 -3.327 0.522 0.000 0.000 0.000 -0.003 0.022 -0.016 0.000
C -0.162 -1.222 0.644 0.000 0.000 0.000 -0.007 -0.010 0.013 0.000
C -0.498 0.111 0.152 0.000 0.000 0.000 0.019 0.047 -0.052 0.000
O -0.194 0.525 -0.959 0.000 0.000 0.000 -0.005 -0.013 0.023 0.000
C -1.289 0.973 1.119 0.000 0.000 0.000 -0.176 0.109 0.129 0.000
C -1.450 2.392 0.660 0.000 0.000 0.000 -0.280 0.910 0.172 0.000
C -0.395 3.393 1.020 0.000 0.000 0.000 -0.962 0.300 -0.070 0.000
C -1.803 3.518 1.655 -0.053 0.064 -0.023 3.887 -4.818 1.866 0.279
H 2.939 -3.305 -3.570 0.000 0.000 0.000 0.007 -0.006 -0.009 0.000
H 1.625 -0.936 -1.456 0.000 0.000 0.000 0.000 0.002 -0.002 0.000
H 0.247 -1.699 -2.119 0.000 0.000 0.000 0.004 0.003 -0.001 0.000
H 1.344 -3.857 -0.073 0.000 0.000 0.000 -0.006 0.002 0.005 0.000
H -0.500 -1.504 1.632 0.000 0.000 0.000 0.008 0.000 -0.005 0.000
H -2.262 0.489 1.261 0.000 0.000 0.000 0.019 -0.010 0.000 0.000
H -0.797 0.942 2.095 0.000 0.000 0.000 0.010 -0.009 0.028 0.000
H -1.901 2.508 -0.315 0.000 0.000 0.000 0.105 -0.064 -0.079 0.000
H 0.437 3.046 1.616 0.000 0.000 0.000 -0.113 0.085 0.170 0.000
H -0.149 4.153 0.296 0.000 0.000 0.000 0.102 -0.068 -0.099 0.000
H -2.411 4.258 1.397 0.000 0.000 0.000 -2.323 2.855 -1.073 0.000
H -1.819 3.150 2.712 0.000 0.000 0.000 -0.276 0.670 -1.025 0.000

Sum of the work: 0.279 eV. Energy above the relaxed shape: 0.266 eV